Geometry and vibrations, calculated (isolated molecules, Å, at the energy minimum):

O=C(CCl)c1cccc(CO)c1, C9H9ClO2:

21
C9H9ClO2
C 0.4822 -0.4093 1.8662
H 1.0633 -2.4322 1.4642
H 0.7834 -0.4398 2.9046
O -1.2914 0.7872 -2.6414
H 0.4200 -2.3435 -0.9081
C -0.2284 1.9754 2.2383
C -0.4466 -1.3459 -3.1817
H -0.5400 2.8334 1.6377
C -0.0574 0.7724 1.3485
C -0.2712 -0.3044 -0.8100
H -0.9332 -1.1237 -4.1239
H -1.0056 1.7884 2.9781
C -0.7107 -0.1941 -2.2274
H 1.6536 2.4333 2.3736
H -0.8464 1.7155 -0.4172
O 0.9379 2.2699 2.9913
C -0.4291 0.8148 0.0134
Cl 1.3019 -1.5038 -3.4940
C 0.6436 -1.5238 1.0566
C 0.2709 -1.4746 -0.2837
H -0.7968 -2.2950 -2.7849

Frequencies (harmonic, cm-1): 25, 35, 75, 124, 146, 176, 194, 284, 310, 341, 407, 426, 483, 502, 560, 611, 675, 707, 737, 785, 830, 875, 928, 940, 955, 989, 1005, 1016, 1065, 1086, 1119, 1156, 1191, 1207, 1227, 1282, 1314, 1324, 1349, 1375, 1419, 1474, 1485, 1512, 1524, 1635, 1653, 1740, 3032, 3096, 3098, 3178, 3187, 3189, 3199, 3211, 3835
Zero-point energy: 426.5 kJ/mol
Entropy at 298.15 K (vibrations below 60 cm^-1 counted as 60): 448.6 J/(mol K)
Rotational constants (GHz): 1.663, 0.408, 0.364

O=C(CCl)c1cccc(Cl)c1, C8H6Cl2O:

17
C8H6Cl2O
Cl 0.9958 0.9480 3.2796
C 1.5151 -1.8071 -1.3673
C 0.5431 -0.0144 0.8043
H -1.3976 2.2207 2.4595
C 0.0907 0.8269 1.8107
H 1.5875 -2.3405 -0.4233
C -1.7933 1.4686 0.4757
C -1.0705 1.5723 1.6604
H -1.9115 0.5317 -1.4618
C -0.1902 -0.1152 -0.3775
H -2.6976 2.0463 0.3524
C 0.2177 -1.0275 -1.4842
H 1.4609 -0.5631 0.9510
O -0.4734 -1.1772 -2.4683
C -1.3598 0.6293 -0.5387
H 1.5735 -2.4969 -2.2006
Cl 2.9098 -0.7019 -1.4719

Frequencies (harmonic, cm-1): 33, 64, 121, 154, 192, 200, 313, 363, 410, 431, 480, 495, 570, 664, 687, 707, 790, 822, 830, 903, 939, 952, 1008, 1016, 1064, 1102, 1135, 1167, 1182, 1279, 1294, 1325, 1342, 1449, 1481, 1515, 1621, 1641, 1746, 3098, 3179, 3198, 3215, 3218, 3221
Zero-point energy: 314.7 kJ/mol
Entropy at 298.15 K (vibrations below 60 cm^-1 counted as 60): 421.1 J/(mol K)
Rotational constants (GHz): 1.179, 0.549, 0.397

O=C(CCl)c1cccc(S)c1, C8H7ClOS:

18
C8H7ClOS
H -2.8606 2.1387 1.3970
C 1.5805 -1.4131 0.0290
C 0.5608 -0.4382 -1.9299
C -0.3189 0.2795 -1.1276
Cl -1.3730 3.2860 -0.0201
C -0.2487 0.1458 0.2581
O -1.1498 0.6815 2.3780
H 0.5139 -0.3384 -3.0046
C -1.1747 0.8630 1.1794
C 0.7006 -0.7003 0.8330
S 2.8037 -2.5001 0.6820
C -2.1929 1.8300 0.6017
H -2.7519 1.3913 -0.2200
H -1.0348 0.9465 -1.5840
H 2.5221 -2.2794 1.9695
C 1.5058 -1.2789 -1.3606
H 2.1902 -1.8301 -1.9913
H 0.7277 -0.7836 1.9104

Frequencies (harmonic, cm-1): 29, 75, 126, 139, 156, 169, 200, 299, 362, 413, 421, 488, 503, 564, 669, 685, 700, 777, 820, 825, 914, 926, 938, 949, 995, 1015, 1077, 1116, 1130, 1171, 1195, 1278, 1304, 1318, 1344, 1460, 1482, 1511, 1624, 1636, 1743, 2718, 3100, 3180, 3184, 3199, 3201, 3216
Zero-point energy: 337.0 kJ/mol
Entropy at 298.15 K (vibrations below 60 cm^-1 counted as 60): 432.7 J/(mol K)
Rotational constants (GHz): 1.777, 0.422, 0.363

O=C(CCl)c1cccc([N+](=O)[O-])c1, C8H6ClNO3:

19
C8H6ClNO3
H 1.5433 2.2665 0.1809
C 0.8915 -0.6071 -2.7299
H 0.5560 2.3000 2.4644
O -2.3667 -1.4380 2.7428
Cl 1.6752 -2.0743 -2.0919
O 1.7694 1.5041 -2.1376
C -0.4170 -0.4779 -0.0533
H -0.7048 -1.2787 -0.7155
N -1.9353 -1.4660 1.6009
O -2.2504 -2.2859 0.7522
H 1.3554 -0.3621 -3.6779
C 0.8380 1.5097 0.4919
C -0.6312 0.5480 2.1394
C 1.1098 0.5539 -1.7786
C -0.9643 -0.4308 1.2176
C 0.2824 1.5263 1.7629
H -0.1638 -0.8285 -2.8677
H -1.0824 0.5323 3.1187
C 0.4947 0.5086 -0.4193

Frequencies (harmonic, cm-1): 32, 47, 62, 118, 143, 182, 196, 286, 346, 392, 428, 462, 464, 546, 568, 655, 675, 701, 747, 780, 809, 837, 899, 929, 947, 973, 1018, 1019, 1065, 1108, 1130, 1172, 1180, 1279, 1297, 1334, 1349, 1388, 1465, 1480, 1518, 1595, 1632, 1666, 1751, 3096, 3179, 3204, 3218, 3237, 3238
Zero-point energy: 346.0 kJ/mol
Entropy at 298.15 K (vibrations below 60 cm^-1 counted as 60): 449.5 J/(mol K)
Rotational constants (GHz): 1.062, 0.478, 0.352

O=C(CF)c1cccc(-c2ccccc2)c1, C14H11FO:

27
C14H11FO
H 1.2309 -2.1303 -1.9362
C 0.8722 -0.7450 2.8067
H -2.4131 0.8422 -3.4448
C 0.1526 -0.7025 0.0959
C 0.0858 3.0130 2.4377
C 0.6403 1.7092 2.9900
C 0.5436 0.4626 2.1869
H -1.2364 -0.5971 -5.0800
H -0.0574 1.4111 0.3530
H 1.0728 -2.8622 2.5550
C -0.2297 -0.6766 -1.3323
C 0.4780 -1.9016 0.7325
C 0.8334 -1.9227 2.0780
C -1.2531 0.1643 -1.7773
C 0.1856 0.4783 0.8401
H 1.1533 -0.7358 3.8497
H 0.4297 -2.8274 0.1754
H 0.5829 -2.0904 -4.3124
O 1.1924 1.7365 4.0707
C -0.9571 -0.6204 -4.0365
C 0.0623 -1.4615 -3.6039
F -1.1540 2.8431 1.8471
C -1.6138 0.1919 -3.1186
H -1.7822 0.7834 -1.0653
H -0.0109 3.7126 3.2629
H 0.7696 3.4151 1.6879
C 0.4225 -1.4899 -2.2623

Frequencies (harmonic, cm-1): 36, 51, 73, 82, 95, 144, 176, 234, 283, 293, 363, 386, 412, 432, 494, 519, 552, 575, 622, 628, 690, 707, 710, 718, 772, 824, 832, 861, 917, 938, 952, 991, 1004, 1007, 1009, 1014, 1019, 1042, 1068, 1083, 1101, 1103, 1116, 1174, 1186, 1203, 1253, 1287, 1301, 1325, 1346, 1349, 1362, 1395, 1447, 1486, 1497, 1519, 1541, 1621, 1634, 1649, 1656, 1742, 3056, 3145, 3178, 3180, 3184, 3191, 3199, 3200, 3209, 3210, 3214
Zero-point energy: 555.5 kJ/mol
Entropy at 298.15 K (vibrations below 60 cm^-1 counted as 60): 484.4 J/(mol K)
Rotational constants (GHz): 1.011, 0.306, 0.244

O=C(CF)c1cccc(CO)c1, C9H9FO2:

21
C9H9FO2
H 2.3548 1.2885 -1.9320
O 1.5740 -2.3105 1.1415
C -1.7082 0.9734 0.0943
C -0.0808 -0.7619 0.4692
F -1.7737 -3.0292 1.2703
C -1.3415 -0.2200 0.7104
H -0.7641 -2.4144 2.8995
C 0.4332 1.0722 -1.0256
C 0.8019 -0.1054 -0.3946
H 1.7900 3.2669 -0.7963
H -2.6822 1.3991 0.2881
O 1.4825 3.1639 -1.6994
H 1.0084 1.7073 -2.9892
C -0.5672 -2.8675 1.9259
H 1.7822 -0.5353 -0.5529
H -2.0348 -0.7158 1.3723
C -0.8320 1.6113 -0.7709
H -0.1061 -3.8419 2.0596
C 0.4017 -1.9937 1.1459
H -1.1146 2.5388 -1.2497
C 1.3765 1.7742 -1.9664

Frequencies (harmonic, cm-1): 29, 41, 80, 128, 138, 184, 213, 285, 315, 364, 404, 433, 481, 527, 552, 618, 685, 710, 724, 815, 875, 929, 946, 988, 1006, 1016, 1017, 1071, 1085, 1105, 1122, 1192, 1206, 1220, 1263, 1314, 1327, 1350, 1374, 1394, 1420, 1481, 1496, 1512, 1523, 1634, 1654, 1740, 3033, 3055, 3097, 3143, 3188, 3190, 3203, 3221, 3833
Zero-point energy: 430.3 kJ/mol
Entropy at 298.15 K (vibrations below 60 cm^-1 counted as 60): 442.1 J/(mol K)
Rotational constants (GHz): 2.024, 0.504, 0.420